**Enthalpies of isomers of C12H14O2, calculated (gas phase, 298.15 K, ±1 kJ/mol)**

isomer	ΔH relative to the lowest isomer listed (kJ/mol)
OC/C=C\[C@@H]1C[C@@H]1Oc1ccccc1	10
OC/C=C\[C@@H]1C[C@H]1Oc1ccccc1	7
OC/C=C/[C@@H]1C[C@H]1Oc1ccccc1	2
OC/C=C/[C@@H]1C[C@@H]1Oc1ccccc1	0